Reaction energies, computed (isolated molecules, 298.15 K, ±3 kJ/mol)

| reaction | heat of reaction (kJ/mol) |
| --- | --- |
| CC(C)c1cc(C#N)nc(C=O)c1 + chlorine, ClCl -> CC(C)(Cl)c1cc(C#N)nc(C=O)c1 + hydrogen chloride, Cl | -124 |
| CC(C)c1cc(C#N)nc(C=O)c1 + water, O -> CC(C)c1cc(C#N)nc(C(O)O)c1 | -26 |